**Proton affinities of O=C(OCF)c1cccc([N+](=O)[O-])c1, calculated (gas phase, 298.15 K, machine-learned potential, ±2 kJ/mol)**

| ion formed | atom | proton affinity (kJ/mol) |
| --- | --- | --- |
| O=[N+]([O-])c1cccc(C(=[OH+])OCF)c1 | O | 785 |